## Calculated geometry (gas phase, Å, at the energy minimum)

### CS(=O)(=O)[C@H](NCCO)C(=O)O, C5H11NO5S

Rotational constants (GHz): 1.307, 0.627, 0.486

23
C5H11NO5S
H 0.2332 -0.8494 1.3571
H -1.4613 1.1449 2.9161
H -0.6903 -0.2734 3.6311
O 2.1352 -0.7674 -0.3418
C -1.1039 0.1373 2.7089
H -0.4741 1.8319 0.4925
N -0.6132 0.8333 0.4413
C -0.0488 0.1692 1.6232
C -0.2305 0.3498 -0.8493
O -0.4590 -1.6403 -2.1467
H 0.8592 0.6634 1.9760
H 1.4295 0.9912 -3.3003
O -2.2412 -0.6102 2.2814
H -0.5883 1.0509 -1.6059
H 1.5562 -0.7898 -3.0873
H -1.9938 -0.7789 0.3060
C 1.9154 0.1807 -2.7640
H 2.9965 0.2643 -2.8556
S 1.5897 0.3591 -1.0419
O 1.9660 1.6893 -0.6451
O -1.8323 -1.4152 -0.4190
H -2.1079 -1.5297 2.5191
C -0.8363 -1.0108 -1.1956

### CS(=O)(=O)[C@H](Nc1ccc(Cl)cc1)C(=O)O, C9H10ClNO4S

Rotational constants (GHz): 0.942, 0.198, 0.181

26
C9H10ClNO4S
H -3.7440 -0.2693 0.0376
C 1.3253 -2.0112 1.6748
C -2.6645 -0.3892 -0.0266
C 0.8453 0.1641 0.7280
C 1.7524 0.7297 1.6306
H -2.1821 0.0023 0.8647
N 0.1534 1.0169 -0.1406
O -0.3689 1.1767 -3.7429
C 2.4344 -0.0589 2.5411
C 0.1387 1.4363 -2.5444
C 2.2186 -1.4325 2.5595
H -1.1328 0.5755 -3.6701
O -2.5517 -0.0942 -2.6223
O -2.6115 1.9362 -1.1844
H 1.1622 -3.0784 1.6953
H 3.1359 0.3854 3.2313
H 0.5868 1.9236 -0.2511
S -2.1791 0.5929 -1.4045
O 0.9694 2.2771 -2.3555
C -0.3622 0.5551 -1.3791
C 0.6355 -1.2144 0.7649
H -0.0870 -0.4799 -1.5974
H -0.0644 -1.6920 0.0948
H -2.4062 -1.4276 -0.2097
Cl 3.0704 -2.4214 3.6955
H 1.9261 1.7974 1.6105

### CS(=O)(=O)N[C@H](C(=O)O)[N+](=O)[O-], C3H6N2O6S

Rotational constants (GHz): 1.359, 0.616, 0.493

18
C3H6N2O6S
O 0.8252 -0.2098 2.7639
N 0.1326 0.3336 -0.6601
O 1.0197 -1.5140 1.0441
H -0.0565 -1.9606 -2.3745
H 0.6261 0.9551 -1.2906
O -1.5386 0.3730 -2.4843
O 1.5266 2.5101 -0.1508
H -1.7479 -2.4241 -2.0324
O -2.2013 -0.3048 -0.1758
H -0.5282 -2.4581 -0.7195
C 0.2278 0.6998 0.6890
N 0.7556 -0.4576 1.5617
H -0.7359 0.9118 1.1535
H 1.1713 1.6046 2.6829
C -0.8480 -1.9646 -1.6313
C 1.1634 1.9222 0.8264
S -1.2712 -0.3014 -1.2602
O 1.4793 2.2849 2.0579